# Acidities, computed (isolated molecules, 298.15 K, machine-learned potential, ±0.5 kcal/mol)

## CCc1cncc(C(C)=O)c1

ion formed: atom, deprotonation enthalpy (kcal/mol)
[CH2-]C(=O)c1cncc(CC)c1: C, 358.5

## CCc1cncc(C(N)=O)c1

CCc1cncc(C([NH-])=O)c1: N, 350.4

## CCc1cncc(CN)c1

CCc1cncc(C[NH-])c1: N, 387.5

## CCc1cncc(N)c1

CCc1cncc([NH-])c1: N, 361.9